## Weakest bonds of unstable molecules, calculated (isolated molecules, 298.15 K, ±1.8 kJ/mol)

molecule: weakest bond; bond dissociation enthalpy (kJ/mol)
OOCC=CCCl: O-O; 187.6
CC(=O)NC=CC=N[N+](=O)[O-]: N-N; 167.8
N#CCC(=O)OO: O-O; 191.6